## Computed conformers (gas phase, atoms numbered as in the SMILES, hydrogens last, ±0.4 kJ/mol)

### CC(=O)NCOC(=N)Cc1ccc([N+](=O)[O-])cc1

| conformer | shape | relative energy (kJ/mol) |
| --- | --- | --- |
| 1 | C1-C2-N4-C5 169°; C2-N4-C5-O6 -73°; N4-C5-O6-C7 -66°; C5-O6-C7-N8 -10°; O6-C7-C9-C10 -84° | 0.0 |
| 2 | C1-C2-N4-C5 -22°; C2-N4-C5-O6 -64°; N4-C5-O6-C7 -65°; C5-O6-C7-N8 -10°; O6-C7-C9-C10 -61° | 7.8 |
| 3 | C1-C2-N4-C5 173°; C2-N4-C5-O6 -84°; N4-C5-O6-C7 177°; C5-O6-C7-N8 4°; O6-C7-C9-C10 180° | 13.5 |
| 4 | C1-C2-N4-C5 177°; C2-N4-C5-O6 -85°; N4-C5-O6-C7 -179°; C5-O6-C7-N8 4°; O6-C7-C9-C10 -174° | 14.0 |
| 5 | C1-C2-N4-C5 17°; C2-N4-C5-O6 69°; N4-C5-O6-C7 -169°; C5-O6-C7-N8 -8°; O6-C7-C9-C10 -64° | 17.5 |

### CC(C)c1cc2cccc(C3CC3)c2[nH]1

| conformer | shape | relative energy (kJ/mol) |
| --- | --- | --- |
| 1 | C1-C2-C4-C5 9°; C9-C10-C11-C12 -108° | 0.0 |
| 2 | C1-C2-C4-C5 -118°; C9-C10-C11-C12 -115° | 0.6 |
| 3 | C1-C2-C4-C5 -118°; C9-C10-C11-C12 144° | 7.6 |
| 4 | C1-C2-C4-C5 -62°; C9-C10-C11-C12 144° | 11.1 |